# Bond dissociation enthalpies, computed (gas phase, 298.15 K, ±0.4 kcal/mol)

## NC(=O)N1CCN=N1

| bond | radicals formed | bond dissociation enthalpy (kcal/mol) |
| --- | --- | --- |
| N-H | [NH]C(=O)N1CCN=N1 + hydrogen atom, [H] | 114.2 |
| C-N | amino radical, [NH2] + O=[C]N1CCN=N1 | 102.0 |
| C-H | NC(=O)N1[CH]CN=N1 + hydrogen atom, [H] | 92.0 |
| C-N | N[C]=O + C1CN=N[N]1 | 86.2 |
| C-H | NC(=O)N1C[CH]N=N1 + hydrogen atom, [H] | 81.1 |

## NC1CN=NN1

| bond | radicals formed | bond dissociation enthalpy (kcal/mol) |
| --- | --- | --- |
| N-H | [NH]C1CN=NN1 + hydrogen atom, [H] | 101.9 |
| N-H | NC1CN=N[N]1 + hydrogen atom, [H] | 94.9 |
| C-H | N[C]1CN=NN1 + hydrogen atom, [H] | 92.9 |
| C-H | NC1[CH]N=NN1 + hydrogen atom, [H] | 84.4 |
| C-N | amino radical, [NH2] + [CH]1CN=NN1 | 81.5 |